**Conformers, computed (isolated molecules, atoms numbered as in the SMILES, hydrogens last, machine-learned potential, ±0.4 kJ/mol)**

CC(=O)N(C[C@H]1CCc2ccccc2C1)[C@H]1C[C@H](Cl)CC[C@@H]1S

conformer: shape | energy above the lowest (kJ/mol)
1: C1-C2-N4-C5 0°; C2-N4-C5-C6 113°; N4-C5-C6-C7 174°; C2-N4-C16-C17 -67°; C21-C22-S23-H49 -50°; N4 on C16 equatorial; Cl19 on C18 axial; S23 on C22 equatorial | 0.0
2: C1-C2-N4-C5 11°; C2-N4-C5-C6 -114°; N4-C5-C6-C7 67°; C2-N4-C16-C17 -67°; C21-C22-S23-H49 48°; N4 on C16 equatorial; Cl19 on C18 axial; S23 on C22 equatorial | 2.5
3: C1-C2-N4-C5 -4°; C2-N4-C5-C6 94°; N4-C5-C6-C7 73°; C2-N4-C16-C17 -63°; C21-C22-S23-H49 46°; N4 on C16 equatorial; Cl19 on C18 axial; S23 on C22 equatorial | 6.7
4: C1-C2-N4-C5 -2°; C2-N4-C5-C6 115°; N4-C5-C6-C7 118°; C2-N4-C16-C17 -64°; C21-C22-S23-H49 166°; N4 on C16 equatorial; Cl19 on C18 axial; S23 on C22 equatorial | 13.9
5: C1-C2-N4-C5 0°; C2-N4-C5-C6 89°; N4-C5-C6-C7 66°; C2-N4-C16-C17 -60°; C21-C22-S23-H49 172° | 29.3

CC(=O)N(C[C@H]1CCc2ccccc2C1)[C@H]1C[C@@H](Cl)CC[C@H]1S

1: C1-C2-N4-C5 2°; C2-N4-C5-C6 -101°; N4-C5-C6-C7 59°; C2-N4-C16-C17 158°; C21-C22-S23-H49 -159°; N4 on C16 equatorial; Cl19 on C18 equatorial; S23 on C22 axial | 0.0
2: C1-C2-N4-C5 7°; C2-N4-C5-C6 -75°; N4-C5-C6-C7 179°; C2-N4-C16-C17 157°; C21-C22-S23-H49 -73°; N4 on C16 equatorial; Cl19 on C18 equatorial; S23 on C22 axial | 5.0
3: C1-C2-N4-C5 2°; C2-N4-C5-C6 -117°; N4-C5-C6-C7 58°; C2-N4-C16-C17 -44°; C21-C22-S23-H49 126°; N4 on C16 equatorial; Cl19 on C18 equatorial; S23 on C22 axial | 8.8
4: C1-C2-N4-C5 -6°; C2-N4-C5-C6 116°; N4-C5-C6-C7 176°; C2-N4-C16-C17 -66°; C21-C22-S23-H49 54° | 19.4

CC(=O)N(C[C@H]1CCc2ccccc2C1)[C@H]1C[C@@H](Cl)CC[C@@H]1S

1: C1-C2-N4-C5 12°; C2-N4-C5-C6 -115°; N4-C5-C6-C7 67°; C2-N4-C16-C17 -68°; C21-C22-S23-H49 48°; N4 on C16 equatorial; Cl19 on C18 equatorial; S23 on C22 equatorial | 0.0
2: C1-C2-N4-C5 -7°; C2-N4-C5-C6 120°; N4-C5-C6-C7 178°; C2-N4-C16-C17 135°; C21-C22-S23-H49 -87°; N4 on C16 equatorial; Cl19 on C18 equatorial; S23 on C22 equatorial | 3.9
3: C1-C2-N4-C5 13°; C2-N4-C5-C6 -99°; N4-C5-C6-C7 169°; C2-N4-C16-C17 -75°; C21-C22-S23-H49 167°; N4 on C16 equatorial; Cl19 on C18 equatorial; S23 on C22 equatorial | 5.7
4: C1-C2-N4-C5 1°; C2-N4-C5-C6 109°; N4-C5-C6-C7 172°; C2-N4-C16-C17 -66°; C21-C22-S23-H49 168°; N4 on C16 equatorial; Cl19 on C18 equatorial; S23 on C22 equatorial | 6.3
5: C1-C2-N4-C5 13°; C2-N4-C5-C6 -121°; N4-C5-C6-C7 77°; C2-N4-C16-C17 -66°; C21-C22-S23-H49 49°; N4 on C16 equatorial; Cl19 on C18 equatorial; S23 on C22 equatorial | 9.8

CC(=O)N(C/C=N/O)c1cc(N(CN)C2CCCC2)ncc1C

1: C1-C2-N4-C5 180°; C2-N4-C5-C6 112°; N4-C5-C6-N7 -118°; C6-N7-O8-H30 -180°; C2-N4-C9-C10 -88° | 0.0
2: C1-C2-N4-C5 -180°; C2-N4-C5-C6 136°; N4-C5-C6-N7 -107°; C6-N7-O8-H30 180°; C2-N4-C9-C10 -98° | 5.6
3: C1-C2-N4-C5 12°; C2-N4-C5-C6 88°; N4-C5-C6-N7 119°; C6-N7-O8-H30 178°; C2-N4-C9-C10 -65° | 13.0
4: C1-C2-N4-C5 2°; C2-N4-C5-C6 -102°; N4-C5-C6-N7 -117°; C6-N7-O8-H30 -178°; C2-N4-C9-C10 -117° | 14.2
5: C1-C2-N4-C5 173°; C2-N4-C5-C6 133°; N4-C5-C6-N7 -119°; C6-N7-O8-H30 180°; C2-N4-C9-C10 94° | 19.4